**Bond dissociation enthalpies, computed (isolated molecules, 298.15 K, ±1.8 kJ/mol)**

FCOCBr:

bond: radicals formed; bond dissociation enthalpy (kJ/mol)
C-F: fluorine atom, [F] + [CH2]OCBr; 486
C-H: F[CH]OCBr + hydrogen atom, [H]; 422
C-H: FCO[CH]Br + hydrogen atom, [H]; 414
C-O: [CH2]F + [O]CBr; 389
C-O: [O]CF + [CH2]Br; 351
C-Br: [CH2]OCF + bromine atom, [Br]; 290

FCOCS:

C-F: fluorine atom, [F] + [CH2]OCS; 487
C-H: F[CH]OCS + hydrogen atom, [H]; 419
C-H: FCO[CH]S + hydrogen atom, [H]; 400
C-O: [CH2]F + [O]CS; 392
S-H: FCOC[S] + hydrogen atom, [H]; 365
C-O: [O]CF + [CH2]S; 327
C-S: [CH2]OCF + sulfanyl radical, [SH]; 309

N#CCCOCC1CO1:

C-C: [C]#N + [CH2]COCC1CO1; 507
C-H: N#CCCOC[C]1CO1 + hydrogen atom, [H]; 436
C-H: N#CCCOCC1[CH]O1 + hydrogen atom, [H]; 434
C-H: N#CC[CH]OCC1CO1 + hydrogen atom, [H]; 399
C-H: N#CCCO[CH]C1CO1 + hydrogen atom, [H]; 396
C-H: N#C[CH]COCC1CO1 + hydrogen atom, [H]; 394
C-C: [CH2]OCCC#N + [CH]1CO1; 390
C-O: [CH2]CC#N + [O]CC1CO1; 366
C-O: N#CCC[O] + [CH2]C1CO1; 350
C-C: [CH2]C#N + [CH2]OCC1CO1; 336

N#CCCOCCl:

C-C: [C]#N + [CH2]COCCl; 504
C-H: N#CC[CH]OCCl + hydrogen atom, [H]; 409
C-H: N#CCCO[CH]Cl + hydrogen atom, [H]; 405
C-H: N#C[CH]COCCl + hydrogen atom, [H]; 395
C-O: N#CCC[O] + [CH2]Cl; 361
C-O: [CH2]CC#N + [O]CCl; 360
C-Cl: [CH2]OCCC#N + chlorine atom, [Cl]; 348
C-C: [CH2]C#N + [CH2]OCCl; 339

N#CCOCC#N:

C-C: [C]#N + [CH2]OCC#N; 477
C-H: N#C[CH]OCC#N + hydrogen atom, [H]; 376
C-O: [CH2]C#N + N#CC[O]; 320

N#CCOCC(F)(F)F:

C-F: N#CCOC[C](F)F + fluorine atom, [F]; 530
C-C: [C]#N + [CH2]OCC(F)(F)F; 476
C-H: N#CCO[CH]C(F)(F)F + hydrogen atom, [H]; 412
C-C: [CH2]OCC#N + F[C](F)F; 397
C-H: N#C[CH]OCC(F)(F)F + hydrogen atom, [H]; 371
C-O: N#CC[O] + [CH2]C(F)(F)F; 362
C-O: [CH2]C#N + [O]CC(F)(F)F; 313

N#CCOCCO:

C-C: [C]#N + [CH2]OCCO; 476
O-H: N#CCOCC[O] + hydrogen atom, [H]; 448
C-H: N#CCO[CH]CO + hydrogen atom, [H]; 409
C-O: [CH2]COCC#N + hydroxyl radical, [OH]; 401
C-H: N#CCOC[CH]O + hydrogen atom, [H]; 397
C-O: N#CC[O] + [CH2]CO; 375
C-H: N#C[CH]OCCO + hydrogen atom, [H]; 370
C-C: [CH2]OCC#N + [CH2]O; 362
C-O: [CH2]C#N + [O]CCO; 316

N#CCOCF:

C-F: [CH2]OCC#N + fluorine atom, [F]; 487
C-C: [C]#N + [CH2]OCF; 479
C-H: N#CCO[CH]F + hydrogen atom, [H]; 421
C-O: N#CC[O] + [CH2]F; 400
C-H: N#C[CH]OCF + hydrogen atom, [H]; 377
C-O: [CH2]C#N + [O]CF; 303